Relaxed molecules, calculated positions (Å). Atoms in the order of the SMILES, hydrogens last

20
C8H9ClOS
Cl 1.543 -2.479 -2.079
C 0.620 -1.220 -1.196
C 1.121 -1.160 0.246
C 0.271 -0.256 1.085
C -0.974 -0.513 1.592
C -1.535 0.595 2.283
C -0.702 1.678 2.291
S 0.758 1.349 1.463
C 0.770 0.082 -1.920
C -0.313 1.062 -1.911
O -0.052 0.259 -3.066
H -0.422 -1.530 -1.229
H 1.104 -2.168 0.658
H 2.162 -0.832 0.246
H -1.469 -1.466 1.473
H -2.504 0.587 2.757
H -0.863 2.638 2.749
H 1.792 0.429 -2.037
H -1.230 0.828 -1.385
H -0.074 2.113 -2.017

Bonds of each atom but hydrogen, with their lengths:
Cl1: C2 1.794
C2: Cl1 1.794, C3 1.528, C9 1.497, H12 1.088
C3: C2 1.528, C4 1.498, H13 1.089, H14 1.091
C4: C3 1.498, C5 1.369, S8 1.719
C5: C4 1.369, C6 1.421, H15 1.080
C6: C5 1.421, C7 1.366, H16 1.079
C7: C6 1.366, S8 1.710, H17 1.076
S8: C4 1.719, C7 1.710
C9: C2 1.497, C10 1.461, O11 1.421, H18 1.086
C10: C9 1.461, O11 1.431, H19 1.083, H20 1.083
O11: C9 1.421, C10 1.431

Aromatic bonds: C4:C5, C4:S8, C5:C6, C6:C7, C7:S8

SMILES: Cl[C@@H](Cc1cccs1)[C@@H]1CO1

21
C8H11FS
C 4.610 -1.617 1.167
S 3.195 -0.781 1.905
C 2.304 -0.382 0.464
C 0.978 -0.160 0.450
C 0.291 0.272 -0.745
C -1.029 0.538 -0.869
C -2.006 0.426 0.196
C -3.317 0.706 0.106
C -4.031 1.207 -1.099
F -5.110 0.370 -1.378
H 4.311 -2.551 0.700
H 5.307 -1.826 1.975
H 5.096 -0.970 0.442
H 2.891 -0.257 -0.440
H 0.414 -0.305 1.362
H 0.912 0.388 -1.627
H -1.378 0.852 -1.843
H -1.645 0.084 1.158
H -3.940 0.569 0.982
H -4.443 2.202 -0.925
H -3.402 1.235 -1.984

Bonds of each atom but hydrogen, with their lengths:
C1: S2 1.802, H11 1.086, H12 1.087, H13 1.086
S2: C1 1.802, C3 1.741
C3: S2 1.741, C4 1.345, H14 1.085
C4: C3 1.345, C5 1.445, H15 1.082
C5: C4 1.445, C6 1.352, H16 1.085
C6: C5 1.352, C7 1.450, H17 1.081
C7: C6 1.450, C8 1.344, H18 1.083
C8: C7 1.344, C9 1.488, H19 1.084
C9: C8 1.488, F10 1.394, H20 1.091, H21 1.086
F10: C9 1.394

Double bonds: C3=C4, C5=C6, C7=C8

SMILES: CS/C=C/C=C\C=C/CF

30
C11H16O3
C 2.012 1.775 4.699
C 1.049 1.467 3.832
C 0.624 2.341 2.688
C 0.884 1.680 1.366
C -0.061 1.371 0.478
C 0.223 0.726 -0.833
O -0.550 -0.464 -0.920
C -0.334 -1.167 -2.126
C 0.852 -2.088 -2.054
C 1.517 -2.362 -0.933
C -1.612 -1.939 -2.397
C -2.747 -1.004 -2.716
O -2.637 0.073 -3.242
O -3.941 -1.525 -2.370
H 2.549 2.712 4.629
H 2.285 1.103 5.499
H 0.532 0.517 3.923
H -0.442 2.564 2.769
H 1.166 3.288 2.745
H 1.918 1.434 1.145
H -1.101 1.596 0.689
H -0.061 1.387 -1.661
H 1.289 0.500 -0.923
H -0.189 -0.450 -2.943
H 1.148 -2.548 -2.990
H 2.358 -3.039 -0.935
H 1.226 -1.907 0.004
H -1.485 -2.608 -3.252
H -1.866 -2.551 -1.534
H -4.605 -0.876 -2.636

Bonds of each atom but hydrogen, with their lengths:
C1: C2 1.332, H15 1.082, H16 1.080
C2: C1 1.332, C3 1.501, H17 1.085
C3: C2 1.501, C4 1.501, H18 1.092, H19 1.093
C4: C3 1.501, C5 1.333, H20 1.086
C5: C4 1.333, C6 1.488, H21 1.085
C6: C5 1.488, O7 1.422, H22 1.097, H23 1.093
O7: C6 1.422, C8 1.413
C8: O7 1.413, C9 1.503, C11 1.517, H24 1.097
C9: C8 1.503, C10 1.332, H25 1.084
C10: C9 1.332, H26 1.080, H27 1.082
C11: C8 1.517, C12 1.505, H28 1.093, H29 1.088
C12: C11 1.505, O13 1.204, O14 1.348
O13: C12 1.204
O14: C12 1.348, H30 0.966

Double bonds: C1=C2, C4=C5, C9=C10, C12=O13

SMILES: C=CC/C=C/CO[C@@H](C=C)CC(=O)O